Computed bond lengths and angles (gas phase, atoms numbered as in the SMILES, hydrogens last)

NC(=O)[C@H]1CSCN[C@@H]2CCC[C@H]21

| bond | length (Å) |
| --- | --- |
| N1-C2 | 1.358 |
| C2=O3 | 1.218 |
| C2-C4 | 1.520 |
| C4-C5 | 1.534 |
| C5-S6 | 1.807 |
| S6-C7 | 1.841 |
| C7-N8 | 1.433 |
| N8-C9 | 1.461 |
| C9-C10 | 1.542 |
| C10-C11 | 1.529 |
| C11-C12 | 1.525 |
| C12-C13 | 1.531 |
| C13-C4 | 1.534 |
| C13-C9 | 1.557 |

| angle | value (degrees) |
| --- | --- |
| N1-C2-O3 | 122.0 |
| N1-C2-C4 | 115.8 |
| O3-C2-C4 | 122.2 |
| C2-C4-C5 | 107.8 |
| C2-C4-C13 | 110.5 |
| C5-C4-C13 | 113.1 |
| C4-C5-S6 | 115.3 |
| C5-S6-C7 | 98.8 |
| S6-C7-N8 | 119.1 |
| C7-N8-C9 | 115.3 |
| N8-C9-C10 | 111.0 |
| N8-C9-C13 | 113.9 |
| C10-C9-C13 | 104.8 |
| C9-C10-C11 | 105.8 |

O=C(CS)c1cccc(O)c1

| bond | length (Å) |
| --- | --- |
| O1=C2 | 1.215 |
| C2-C3 | 1.512 |
| C3-S4 | 1.816 |
| C2-C5 | 1.492 |
| C5:C6 | 1.393 |
| C6:C7 | 1.392 |
| C7:C8 | 1.386 |
| C8:C9 | 1.394 |
| C9-O10 | 1.362 |
| C9:C11 | 1.385 |
| C11:C5 | 1.396 |

| angle | value (degrees) |
| --- | --- |
| O1-C2-C3 | 119.1 |
| O1-C2-C5 | 121.1 |
| C3-C2-C5 | 119.8 |
| C2-C3-S4 | 110.4 |
| C2-C5-C6 | 122.9 |
| C2-C5-C11 | 117.1 |
| C6-C5-C11 | 120.0 |
| C5-C6-C7 | 119.5 |
| C6-C7-C8 | 120.7 |
| C7-C8-C9 | 119.6 |
| C8-C9-O10 | 117.2 |
| C8-C9-C11 | 120.3 |
| O10-C9-C11 | 122.6 |
| C9-C11-C5 | 120.0 |

O=C(O)c1cnsc1C(=O)[C@H]1OC[C@H](Cl)CC[C@H]1Oc1ccsc1

| bond | length (Å) |
| --- | --- |
| O1=C2 | 1.207 |
| C2-O3 | 1.346 |
| C2-C4 | 1.472 |
| C4:C5 | 1.423 |
| C5:N6 | 1.315 |
| N6:S7 | 1.638 |
| S7:C8 | 1.701 |
| C8-C9 | 1.500 |
| C9=O10 | 1.210 |
| C9-C11 | 1.531 |
| C11-O12 | 1.395 |
| O12-C13 | 1.416 |
| C13-C14 | 1.519 |
| C14-Cl15 | 1.797 |
| C14-C16 | 1.519 |
| C16-C17 | 1.526 |
| C17-C18 | 1.527 |
| C18-O19 | 1.435 |
| O19-C20 | 1.359 |
| C20:C21 | 1.424 |
| C21:C22 | 1.362 |
| C22:S23 | 1.709 |
| S23:C24 | 1.716 |
| C8:C4 | 1.386 |
| C18-C11 | 1.534 |
| C24:C20 | 1.370 |

| angle | value (degrees) |
| --- | --- |
| O1-C2-O3 | 122.3 |
| O1-C2-C4 | 126.2 |
| O3-C2-C4 | 111.5 |
| C2-C4-C5 | 122.6 |
| C2-C4-C8 | 127.2 |
| C5-C4-C8 | 110.1 |
| C4-C5-N6 | 116.5 |
| C5-N6-S7 | 109.2 |
| N6-S7-C8 | 96.3 |
| S7-C8-C9 | 114.9 |
| S7-C8-C4 | 107.9 |
| C9-C8-C4 | 137.2 |
| C8-C9-O10 | 117.7 |
| C8-C9-C11 | 120.9 |

O=C(O)c1cnsc1C(=O)[C@H]1OC[C@@H](Cl)CC[C@H]1Oc1ccsc1

| bond | length (Å) |
| --- | --- |
| O1=C2 | 1.204 |
| C2-O3 | 1.325 |
| C2-C4 | 1.504 |
| C4:C5 | 1.417 |
| C5:N6 | 1.317 |
| N6:S7 | 1.630 |
| S7:C8 | 1.716 |
| C8-C9 | 1.474 |
| C9=O10 | 1.221 |
| C9-C11 | 1.530 |
| C11-O12 | 1.404 |
| O12-C13 | 1.429 |
| C13-C14 | 1.520 |
| C14-Cl15 | 1.793 |
| C14-C16 | 1.516 |
| C16-C17 | 1.526 |
| C17-C18 | 1.529 |
| C18-O19 | 1.425 |
| O19-C20 | 1.363 |
| C20:C21 | 1.423 |
| C21:C22 | 1.362 |
| C22:S23 | 1.709 |
| S23:C24 | 1.715 |
| C8:C4 | 1.392 |
| C18-C11 | 1.528 |
| C24:C20 | 1.368 |

| angle | value (degrees) |
| --- | --- |
| O1-C2-O3 | 121.8 |
| O1-C2-C4 | 119.1 |
| O3-C2-C4 | 119.1 |
| C2-C4-C5 | 117.5 |
| C2-C4-C8 | 132.8 |
| C5-C4-C8 | 109.7 |
| C4-C5-N6 | 116.7 |
| C5-N6-S7 | 109.9 |
| N6-S7-C8 | 95.6 |
| S7-C8-C9 | 122.9 |
| S7-C8-C4 | 108.1 |
| C9-C8-C4 | 128.9 |
| C8-C9-O10 | 121.6 |
| C8-C9-C11 | 121.6 |

O=C(O)c1cnsc1C(=O)[C@H]1OC[C@@H](Cl)CC[C@@H]1Oc1ccsc1

| bond | length (Å) |
| --- | --- |
| O1=C2 | 1.205 |
| C2-O3 | 1.348 |
| C2-C4 | 1.471 |
| C4:C5 | 1.419 |
| C5:N6 | 1.317 |
| N6:S7 | 1.640 |
| S7:C8 | 1.699 |
| C8-C9 | 1.498 |
| C9=O10 | 1.209 |
| C9-C11 | 1.531 |
| C11-O12 | 1.396 |
| O12-C13 | 1.421 |
| C13-C14 | 1.519 |
| C14-Cl15 | 1.793 |
| C14-C16 | 1.518 |
| C16-C17 | 1.528 |
| C17-C18 | 1.522 |
| C18-O19 | 1.425 |
| O19-C20 | 1.360 |
| C20:C21 | 1.424 |
| C21:C22 | 1.362 |
| C22:S23 | 1.709 |
| S23:C24 | 1.715 |
| C8:C4 | 1.379 |
| C18-C11 | 1.543 |
| C24:C20 | 1.370 |

| angle | value (degrees) |
| --- | --- |
| O1-C2-O3 | 122.8 |
| O1-C2-C4 | 125.3 |
| O3-C2-C4 | 111.8 |
| C2-C4-C5 | 125.1 |
| C2-C4-C8 | 124.5 |
| C5-C4-C8 | 110.4 |
| C4-C5-N6 | 116.3 |
| C5-N6-S7 | 109.1 |
| N6-S7-C8 | 96.2 |
| S7-C8-C9 | 118.8 |
| S7-C8-C4 | 108.1 |
| C9-C8-C4 | 133.1 |
| C8-C9-O10 | 119.3 |
| C8-C9-C11 | 118.5 |

C[C@H]1CS[C@](OC(F)(F)F)(C(=O)O)C[C@H]1C(=O)OCN

| bond | length (Å) |
| --- | --- |
| C1-C2 | 1.524 |
| C2-C3 | 1.523 |
| C3-S4 | 1.810 |
| S4-C5 | 1.826 |
| C5-O6 | 1.435 |
| O6-C7 | 1.346 |
| C7-F8 | 1.337 |
| C7-F9 | 1.319 |
| C7-F10 | 1.336 |
| C5-C11 | 1.526 |
| C11=O12 | 1.205 |
| C11-O13 | 1.336 |
| C5-C14 | 1.526 |
| C14-C15 | 1.530 |
| C15-C16 | 1.517 |
| C16=O17 | 1.207 |
| C16-O18 | 1.338 |
| O18-C19 | 1.464 |
| C19-N20 | 1.413 |
| C15-C2 | 1.536 |

| angle | value (degrees) |
| --- | --- |
| C1-C2-C3 | 112.6 |
| C1-C2-C15 | 113.4 |
| C3-C2-C15 | 109.3 |
| C2-C3-S4 | 113.7 |
| C3-S4-C5 | 98.5 |
| S4-C5-O6 | 100.8 |
| S4-C5-C11 | 106.2 |
| S4-C5-C14 | 112.5 |
| O6-C5-C11 | 110.4 |
| O6-C5-C14 | 111.9 |
| C11-C5-C14 | 114.1 |
| C5-O6-C7 | 119.1 |
| O6-C7-F8 | 113.1 |
| O6-C7-F9 | 108.1 |